Bond dissociation enthalpies (calculated, isolated molecules, 298.15 K, from a machine-learned potential, ±0.5 kcal/mol):

**OCc1cnc(Br)nc1**

bond: radicals formed | bond dissociation enthalpy (kcal/mol)
- C-H: OCc1[c]nc(Br)nc1 + [H] (hydrogen atom) | 106.8
- O-H: [O]Cc1cnc(Br)nc1 + [H] (hydrogen atom) | 105.9
- C-C: [CH2]O + Brc1nc[c]cn1 | 101.1
- C-H: O[CH]c1cnc(Br)nc1 + [H] (hydrogen atom) | 82.9
- C-O: [OH] (hydroxyl radical) + [CH2]c1cnc(Br)nc1 | 81.1
- C-Br: OCc1cn[c]nc1 + [Br] (bromine atom) | 77.8

**CC(C)c1cocc1C(=O)O**

- C-H: CC(C)c1co[c]c1C(=O)O + [H] (hydrogen atom) | 120.3
- C-H: CC(C)c1[c]occ1C(=O)O + [H] (hydrogen atom) | 120.3
- C-C: CC(C)c1[c]coc1 + O=[C]O | 114.4
- C-C: C[CH]C (isopropyl radical) + O=C(O)c1[c]coc1 | 110.6
- O-H: CC(C)c1cocc1C([O])=O + [H] (hydrogen atom) | 110.3
- C-O: CC(C)c1cocc1[C]=O + [OH] (hydroxyl radical) | 108.9
- C-H: [CH2]C(C)c1cocc1C(=O)O + [H] (hydrogen atom) | 102.9
- C-H: C[C](C)c1cocc1C(=O)O + [H] (hydrogen atom) | 90.9
- C-C: [CH3] (methyl radical) + C[CH]c1cocc1C(=O)O | 78.0

**COC(=O)CC(C)CN**

- C-H: [CH2]C(CN)CC(=O)OC + [H] (hydrogen atom) | 102.6
- C-O: C[O] (methoxy radical) + CC(CN)C[C]=O | 100.4
- N-H: COC(=O)CC(C)C[NH] + [H] (hydrogen atom) | 100.3
- C-H: [CH2]OC(=O)CC(C)CN + [H] (hydrogen atom) | 99.3
- C-H: COC(=O)C[C](C)CN + [H] (hydrogen atom) | 97.8
- C-H: COC(=O)[CH]C(C)CN + [H] (hydrogen atom) | 95.2
- C-C: CO[C]=O + [CH2]C(C)CN | 95.1
- C-H: COC(=O)CC(C)[CH]N + [H] (hydrogen atom) | 91.8
- C-C: COC(=O)C[CH]CN + [CH3] (methyl radical) | 90.1
- C-O: [CH3] (methyl radical) + CC(CN)CC([O])=O | 87.3
- C-N: [CH2]C(C)CC(=O)OC + [NH2] (amino radical) | 86.8
- C-C: [CH2]C(=O)OC + C[CH]CN | 86.3
- C-C: C[CH]CC(=O)OC + [CH2]N | 82.3

**CC(C)C1CCN([N+](=O)[O-])C1**

- C-H: [CH2]C(C)C1CCN([N+](=O)[O-])C1 + [H] (hydrogen atom) | 102.1
- C-H: CC(C)C1[CH]CN([N+](=O)[O-])C1 + [H] (hydrogen atom) | 98.9
- C-H: C[C](C)C1CCN([N+](=O)[O-])C1 + [H] (hydrogen atom) | 97.9
- C-H: CC(C)[C]1CCN([N+](=O)[O-])C1 + [H] (hydrogen atom) | 97.2
- C-H: CC(C)C1[CH]N([N+](=O)[O-])CC1 + [H] (hydrogen atom) | 92.1
- C-H: CC(C)C1C[CH]N([N+](=O)[O-])C1 + [H] (hydrogen atom) | 92.0
- C-C: [CH3] (methyl radical) + C[CH]C1CCN([N+](=O)[O-])C1 | 88.7
- C-C: C[CH]C (isopropyl radical) + O=[N+]([O-])N1C[CH]CC1 | 86.9
- N-N: CC(C)C1CC[N]C1 + O=[N+][O-] | 47.5